Geometry, calculated (gas phase, Å, at the energy minimum)

CCc1cncnc1CO, C7H10N2O:

20
CCc1cncnc1CO
H 2.7240 -0.0028 0.4882
C 1.7738 -0.5127 0.6026
O -2.8392 -1.3506 -0.2115
H 0.4138 3.2699 -0.9158
H 0.0534 0.9956 -1.8510
H 1.0784 2.5752 0.5649
H -1.6259 -0.6271 -1.7015
H 0.5439 -3.0049 2.2489
H -2.0656 0.5298 -0.4498
C 0.6654 -0.0818 -0.1111
H -0.6228 2.3515 0.1769
C -1.7948 -0.5153 -0.6248
C 0.5884 -2.1656 1.5687
C 0.3771 2.4084 -0.2515
H 1.7340 1.2062 -1.4143
N 1.7568 -1.5489 1.4477
C 0.7271 1.1237 -1.0034
H -2.4429 -1.9745 0.4134
C -0.5038 -0.8200 0.0941
N -0.5411 -1.8561 0.9295

Rotational constants (GHz): 1.527, 1.396, 0.780

CP(C)[C@H](N)CC(F)(F)F, C5H11F3NP:

21
CP(C)[C@H](N)CC(F)(F)F
H 2.8783 0.7068 -0.7726
H -1.7526 -0.4217 0.7099
P 1.1213 0.6636 0.9104
C 0.2061 -0.5316 -0.1906
F -0.5648 -3.3474 -0.1136
H 0.4459 0.4138 -1.9861
H -0.6076 2.2156 0.1267
F -2.0776 -2.2210 -1.1508
H 0.9347 -1.3278 -0.3928
C -1.5022 -2.4056 0.0505
F -2.4415 -2.9180 0.8533
H -0.8422 -0.5725 -1.9530
C 2.2156 1.4541 -0.3353
N -0.3156 0.0939 -1.4037
C -0.9337 -1.1354 0.6248
H 0.3580 2.8821 1.4670
H -0.5866 -1.3877 1.6272
C -0.1356 1.9901 1.0819
H 2.8377 2.1928 0.1683
H 1.6587 1.9581 -1.1258
H -0.8964 1.6975 1.8042

Rotational constants (GHz): 2.219, 0.559, 0.540

Clc1ccc(/N=C\C=C\c2ccncc2)cc1, C14H11ClN2:

28
Clc1ccc(/N=C\C=C\c2ccncc2)cc1
N -1.8429 -1.2391 -1.8758
H -0.1041 0.0518 -0.1801
H -2.5498 0.2401 1.6582
C 1.0603 -0.7252 -4.0981
C 0.4594 -2.0563 -1.7301
H -0.9908 -0.0874 -4.0697
H -0.8572 2.5389 5.3934
H 1.3047 -0.2157 -5.0183
H -2.2806 1.3590 3.7478
C -0.2187 -0.6498 -3.5645
C -0.5229 -1.2959 -2.3662
H 2.4979 -2.7437 -1.7835
C 1.7367 -2.1514 -2.2696
Cl 3.6217 -1.5843 -4.1201
C -0.6736 1.0805 2.3397
N 0.8639 2.4328 4.2772
C -1.1221 -0.0705 0.1639
C 2.0300 -1.4769 -3.4461
H -3.1042 -0.7542 -0.3818
C -2.0722 -0.7255 -0.7256
H 2.4512 2.2059 2.9903
C -1.5149 0.3876 1.3648
C 1.3974 2.0023 3.1278
C 0.6869 1.3330 2.1438
H 1.1952 1.0173 1.2441
C -0.4339 2.1880 4.4612
H 0.2149 -2.5865 -0.8198
C -1.2327 1.5253 3.5372

Rotational constants (GHz): 0.758, 0.169, 0.144